Calculated geometry (isolated molecules, Å, at the energy minimum)

46
C17H26N2O
H 0.925 1.108 -0.170
C 0.999 -1.889 -1.733
C -2.115 1.518 3.023
H 0.424 0.370 -4.868
C 0.932 -2.531 -3.097
O -2.891 -1.278 2.563
H 1.749 0.896 -2.933
C 0.990 0.033 -0.272
C -0.250 2.578 -3.385
H -1.572 0.407 1.219
H 2.175 0.288 2.389
H -0.863 3.388 -2.994
H -1.724 1.148 5.124
C 0.347 -0.296 -4.009
C 1.196 -0.176 2.240
N -0.110 1.553 -2.363
C 1.123 -0.771 0.856
H -3.278 -1.465 3.420
C 1.189 -2.152 0.672
C -1.330 0.442 2.286
C 0.766 0.447 -2.740
H 0.435 0.521 4.651
H 1.010 -1.990 -5.183
H -0.983 -1.537 2.403
H -1.020 1.180 -2.117
H -2.125 2.418 2.405
C 0.128 1.342 4.002
H 1.198 -3.770 -0.731
H 2.261 -1.247 -4.199
C -1.325 1.762 4.319
H -0.698 2.234 -4.323
C 1.206 -1.535 -4.212
H -3.149 1.225 3.192
C 0.122 0.867 2.539
H -0.065 -2.959 -3.240
H 1.294 -2.804 1.531
H 0.289 1.733 1.892
H 1.635 -3.364 -3.136
C 1.135 -2.696 -0.603
H -0.704 -0.591 -3.917
H 1.131 -0.980 2.977
N -1.553 -0.864 2.906
C 0.915 -0.502 -1.561
H 0.839 2.154 4.149
H -1.394 2.800 4.640
H 0.735 2.985 -3.614

Structure: CN[C@@H]1CCCc2ccc(C[C@@H]3CCC[C@@H]3NO)cc21

46
C17H26N2O
H -2.028 3.308 -1.915
C -1.922 -1.636 1.372
H 1.568 -0.737 -2.111
H 2.370 2.932 -1.880
H 0.693 -2.663 2.027
H 1.683 0.786 -3.939
O 1.687 -1.007 1.888
C 3.736 -0.074 -0.706
C 0.170 0.770 -1.551
H 0.043 -1.634 4.135
H -3.357 1.874 -0.428
H 2.352 1.363 -0.266
H -1.444 -0.688 4.095
H 2.476 3.171 -3.612
C -1.876 0.318 -0.308
C -0.660 -1.141 2.128
H -1.588 -2.370 0.634
H -3.098 0.151 1.416
N 2.361 0.404 -0.596
C -1.789 -2.733 3.531
H -2.266 -2.981 4.478
C -0.334 1.993 -1.988
H -3.512 -1.647 2.844
H 3.718 -1.102 -1.067
C -2.376 1.547 -0.752
C -2.781 -2.349 2.433
H 4.370 0.514 -1.377
H 0.112 2.788 -3.914
H 0.267 3.947 -2.610
C -0.613 -0.058 -0.741
H -1.206 -3.603 3.218
C -1.624 2.359 -1.585
C -0.897 -1.494 3.601
C 1.954 2.607 -2.839
H -3.331 -3.196 2.026
H -0.508 -0.074 1.985
H -0.179 -0.990 -0.404
N 0.529 -1.784 1.545
H 1.869 -0.553 1.042
H -3.544 -0.953 0.140
C 0.463 2.909 -2.884
H 4.191 -0.075 0.283
C 2.178 1.112 -3.020
C -2.682 -0.521 0.658
C 1.586 0.325 -1.849
H 3.237 0.881 -3.135

Structure: CN[C@@H]1CCCc2ccc(C[C@@H]3CCC[C@H]3NO)cc21

46
C17H26N2O
C -2.527 -2.300 -2.262
C -3.508 -1.280 -2.820
H 1.988 0.407 -0.476
H -0.612 1.180 0.207
H 0.658 0.810 2.202
C 3.478 1.783 2.244
H -3.970 -1.666 -3.729
H -3.160 1.204 -0.045
O 4.444 -1.708 3.004
H 0.362 -2.819 1.356
H 2.646 -1.368 1.421
H 0.787 -0.797 2.891
H 3.357 2.622 0.216
C -2.288 0.647 -1.794
C 2.718 0.525 0.323
C -0.981 -2.604 -0.299
H -1.929 -0.149 -3.755
H 4.548 1.990 2.181
C -0.166 -2.125 0.713
H -3.022 3.226 -1.480
C -3.842 2.495 -1.456
H -1.089 -3.673 -0.439
H 5.037 -0.277 1.831
H -3.439 0.737 -3.610
H 4.956 -1.834 3.805
C 0.916 -0.226 1.969
H -1.586 1.462 -2.033
H 3.689 0.223 -0.080
C -0.017 -0.750 0.914
H 1.803 2.365 0.985
C 2.394 -0.316 1.560
H -4.618 2.863 -0.788
C -0.717 0.107 0.074
H -1.863 -2.637 -3.064
H -4.302 -1.090 -2.097
C -1.544 -0.364 -0.951
N -3.419 1.173 -1.022
C 3.285 0.305 2.651
C 2.805 1.950 0.870
H -3.051 -3.187 -1.903
H 2.827 0.202 3.635
N 4.615 -0.298 2.756
C -2.785 0.030 -3.098
C -1.679 -1.738 -1.147
H 3.073 2.461 2.992
H -4.268 2.441 -2.456

Structure: CN[C@@H]1CCCc2ccc(C[C@H]3CCC[C@@H]3NO)cc21

46
C17H26N2O
H -4.367 -0.598 -1.905
C 2.974 -2.564 1.847
H -3.933 1.550 0.206
C 4.133 -0.605 0.969
H 1.669 -3.010 -0.308
H 2.227 -1.435 -0.857
H 2.719 -0.015 2.502
H 2.913 1.592 0.733
H 0.630 0.408 -1.139
O 1.098 1.425 1.405
H 4.243 -0.337 -0.083
H -2.007 4.314 -0.748
H 3.052 -2.435 2.928
C -3.157 1.915 -1.774
H 2.719 -3.606 1.656
C 2.707 -0.266 1.435
H 0.423 1.610 0.727
H -0.693 4.286 0.437
C -1.708 1.619 -1.387
H -3.325 2.992 -1.805
C -1.496 0.155 -1.071
C -0.179 -0.282 -0.938
H -0.719 -3.424 0.153
H -1.820 2.214 0.561
C -1.076 3.813 -0.464
C 0.130 -1.551 -0.476
N 2.202 0.868 0.676
N -1.207 2.381 -0.229
H -3.332 1.540 -2.786
H 1.030 -1.578 1.903
C -2.550 -0.715 -0.791
H 5.158 -2.384 1.770
C 1.934 -1.587 1.292
H 4.394 -2.629 0.212
C -3.986 -0.277 -0.930
H 4.874 -0.035 1.528
C 4.284 -2.129 1.173
H -1.054 1.893 -2.220
H -5.156 1.532 -1.047
H -4.594 -0.781 -0.177
C -4.132 1.234 -0.822
C -2.242 -2.013 -0.373
C 1.549 -1.934 -0.162
C -0.929 -2.423 -0.204
H -0.350 3.971 -1.262
H -3.051 -2.700 -0.155

Structure: CN[C@@H]1CCCc2ccc(C[C@H]3CCC[C@H]3NO)cc21

30
C12H17N
H -1.210 2.152 -2.118
C 0.280 -0.673 -0.942
C 0.810 0.754 -2.811
H -0.160 -1.896 4.209
H 1.552 -2.378 -0.715
C 0.008 0.470 -1.707
N -0.828 -0.665 2.663
C 1.346 -1.494 -1.305
C -0.403 -0.015 1.425
H 0.370 -2.385 2.609
C -0.547 -1.012 0.267
H 0.097 2.459 0.083
H -1.077 0.049 3.335
C -1.119 1.395 -1.338
H -1.166 1.851 2.124
C -1.258 1.229 1.228
C 2.140 -1.203 -2.409
H 0.655 0.287 1.486
C 1.871 -0.072 -3.166
H 2.479 0.168 -4.027
H -1.607 -1.075 0.009
H 2.961 -1.856 -2.673
H -2.065 0.845 -1.324
H -1.580 2.966 0.045
H 1.152 -1.013 3.399
H -2.303 0.908 1.174
H 0.597 1.637 -3.401
C 0.191 -1.523 3.249
C -0.930 2.090 0.014
H -0.255 -2.001 0.618

Structure: CN[C@@H]1CCCc2ccccc2C1

25
C7H13FN2O2
H 2.356 -1.120 0.962
O 1.394 -2.246 2.634
H 0.288 0.453 -1.712
C 1.217 0.536 0.191
H -0.982 2.267 -2.703
N -0.246 2.240 -0.692
H -2.017 0.138 -0.875
H 1.039 0.953 1.184
H 0.627 2.724 -0.856
H -0.625 -1.881 -1.092
H 1.187 -2.713 3.450
H -1.467 0.389 0.780
F 2.334 1.184 -0.335
C -1.210 2.654 -1.701
H -1.640 -2.038 0.349
C 0.232 -2.260 1.932
C -1.171 0.008 -0.200
N 0.353 -1.659 0.726
H -2.209 2.319 -1.428
C 0.026 0.813 -0.701
H 1.819 -1.306 -0.713
H -1.231 3.740 -1.747
C -0.830 -1.472 -0.098
C 1.533 -0.946 0.279
O -0.777 -2.774 2.364

Structure: CN[C@@H]1CCN(C(=O)O)C[C@H]1F